**Computed conformers of FC(F)(F)O/C(=C/C1CC1)C1CC1 (isolated molecules, atoms numbered as in the SMILES, hydrogens last, machine-learned potential, ±0.1 kcal/mol)**

conformer: shape | energy above the lowest (kcal/mol)
- 1: F1-C2-O5-C6 67°; C2-O5-C6-C7 -91°; C6-C7-C8-C9 -149°; O5-C6-C11-C12 127° | 0.00
- 2: F1-C2-O5-C6 47°; C2-O5-C6-C7 65°; C6-C7-C8-C9 53°; O5-C6-C11-C12 40° | 0.45
- 3: F1-C2-O5-C6 74°; C2-O5-C6-C7 -65°; C6-C7-C8-C9 59°; O5-C6-C11-C12 34° | 0.68